Calculated deprotonation enthalpies of CC(C)c1cnc(CN)nc1 (isolated molecules, 298.15 K, ±2 kJ/mol)

| ion formed | atom | deprotonation enthalpy (kJ/mol) |
| --- | --- | --- |
| CC(C)c1cnc(C[NH-])nc1 | N | 1638 |